Calculated electron affinities of radicals (isolated molecules, 298.15 K, ±0.5 kcal/mol)

radical	anion	electron affinity (kcal/mol)
CC(=O)C=C([O])C(C)(C)C	CC(=O)C=C([O-])C(C)(C)C	66.1